**Geometry and vibrations, calculated (gas phase, Å, at the energy minimum)**

CCOc1ncnc(OC(=O)[C@@H]2CCCC[C@@H](OC)SC2)n1, C14H21N3O4S:

Harmonic vibrations (cm^-1): 10, 19, 37, 58, 60, 68, 83, 102, 117, 131, 160, 175, 198, 200, 211, 216, 239, 252, 266, 278, 294, 344, 359, 376, 391, 444, 460, 466, 484, 514, 524, 566, 583, 646, 655, 674, 697, 728, 760, 800, 817, 824, 835, 844, 875, 891, 906, 922, 933, 970, 1000, 1010, 1021, 1030, 1042, 1047, 1096, 1115, 1120, 1138, 1144, 1151, 1153, 1183, 1187, 1194, 1196, 1218, 1222, 1241, 1245, 1294, 1308, 1308, 1313, 1329, 1339, 1341, 1350, 1370, 1382, 1390, 1399, 1401, 1414, 1429, 1449, 1469, 1473, 1488, 1489, 1495, 1496, 1500, 1505, 1508, 1510, 1522, 1532, 1595, 1629, 1828, 2991, 3000, 3008, 3022, 3042, 3049, 3055, 3058, 3062, 3071, 3081, 3082, 3092, 3097, 3117, 3126, 3135, 3137, 3147, 3147, 3197
Zero-point energy: 931.8 kJ/mol
Entropy at 298.15 K (vibrations below 60 cm^-1 counted as 60): 647.4 J/(mol K)
Rotational constants (GHz): 0.468, 0.118, 0.104

43
C14H21N3O4S
O -0.6567 3.4207 -3.3333
H 1.2523 -1.5478 3.5972
H 0.5109 4.9861 -4.0068
H 0.3323 5.6061 0.2839
H -2.7741 -3.6587 -0.2381
H -0.7013 5.1079 -6.1878
H -1.8401 3.8753 -5.6323
H 1.9842 -1.3857 0.6870
H 0.0752 -4.1426 -0.0535
C 2.0646 -3.2517 1.7813
H -0.1432 3.4572 -5.8906
C -0.3548 2.5035 -0.0754
O 1.6933 1.2460 0.9788
H -3.2392 -5.1215 0.6642
H -1.1859 -1.8025 2.5751
C -0.3276 -3.6498 0.8406
N -0.1113 4.7012 -1.5106
C -0.5068 4.6176 -4.1215
H 0.7006 -4.8416 2.2173
N -0.5712 2.3743 -1.3626
H 2.1793 -0.1455 3.1281
H 2.6539 -3.6111 2.6286
N -0.0409 3.6083 0.5944
C 2.2588 -1.7356 1.6781
H -0.1417 0.3765 3.1278
C -0.9262 -1.0732 1.8097
H -1.8002 -0.4471 1.6517
C -2.4100 -4.5789 0.2208
C 0.5984 0.8577 1.2567
C -0.4370 3.5223 -2.0364
O -1.4989 -4.3034 1.2663
C 0.2430 -0.2005 2.2769
S -0.6517 -1.9540 0.2488
C 0.0714 4.6702 -0.1917
H 0.1982 -3.3158 2.8761
C 1.5127 -0.9164 2.7444
C 0.6487 -3.7741 1.9947
H -1.1859 5.3776 -3.7399
H 2.4949 -3.7236 0.8942
O -0.5364 1.3750 0.6727
H 3.3269 -1.5400 1.7782
H -1.9402 -5.1995 -0.5479
C -0.8181 4.2371 -5.5451

CCOc1ncnc(OC(=O)[C@@H]2CCCC[C@H](OC)SC2)n1, C14H21N3O4S:

Harmonic vibrations (cm^-1): 9, 17, 27, 41, 54, 68, 82, 108, 116, 141, 159, 161, 191, 197, 204, 215, 224, 253, 268, 281, 298, 336, 360, 369, 391, 443, 449, 476, 480, 498, 521, 550, 609, 642, 649, 673, 713, 748, 758, 788, 801, 828, 839, 846, 880, 896, 900, 918, 949, 984, 1002, 1008, 1014, 1020, 1029, 1065, 1100, 1114, 1124, 1132, 1141, 1149, 1156, 1183, 1184, 1190, 1191, 1225, 1230, 1239, 1271, 1291, 1300, 1311, 1320, 1332, 1334, 1340, 1356, 1383, 1388, 1393, 1396, 1405, 1410, 1421, 1451, 1473, 1474, 1482, 1484, 1491, 1494, 1495, 1496, 1511, 1514, 1521, 1531, 1595, 1629, 1823, 2990, 3007, 3026, 3028, 3047, 3050, 3052, 3062, 3074, 3076, 3079, 3081, 3089, 3092, 3100, 3130, 3138, 3144, 3148, 3158, 3197
Zero-point energy: 931.8 kJ/mol
Entropy at 298.15 K (vibrations below 60 cm^-1 counted as 60): 647.9 J/(mol K)
Rotational constants (GHz): 0.803, 0.091, 0.088

43
C14H21N3O4S
C 1.4564 1.9013 -0.5189
C -1.8114 -3.6957 0.3643
C 0.6222 -1.5436 1.5588
C 0.5405 -2.5636 0.4169
O 1.9920 5.1097 -1.4981
H 4.4956 6.5267 -3.2497
C 2.4688 1.8251 -2.4828
S -2.2375 -2.1662 2.7154
H -2.5048 0.0261 1.8171
C -1.8801 -0.8264 1.5574
C 2.5869 5.8224 -2.6016
N 1.9565 1.1276 -1.4774
H -5.0410 -4.4216 2.4247
H 0.0794 -4.5964 0.0019
H -2.1710 -4.6085 -0.1128
O -0.7926 0.5244 -0.6488
H 0.2217 -2.0767 -0.5095
O 0.9527 1.2630 0.5771
H -0.1581 -4.1723 1.6785
H -5.9859 -3.2930 1.4262
C -0.3140 -3.8174 0.6561
H 4.3541 6.3443 -1.4979
C 4.0878 5.9022 -2.4558
H 1.5599 -2.9057 0.2321
H 2.2991 5.3418 -3.5329
H -4.9692 -2.6731 2.7494
O -4.0127 -3.3001 1.0198
H -1.9967 -2.8993 -0.3580
C -5.0542 -3.4283 1.9665
H 4.5356 4.9145 -2.5317
H -2.7166 -4.3773 2.2015
H 1.6035 -1.0681 1.5352
N 2.5267 3.1517 -2.5777
H -0.2085 0.2009 2.4448
H 2.8884 1.2617 -3.3054
C 2.0001 3.7911 -1.5345
H -2.1870 -1.1434 0.5645
C -0.1584 0.4783 0.3639
N 1.4405 3.2121 -0.4661
H 0.5439 -2.0614 2.5142
C -0.4125 -0.4041 1.5590
C -2.7304 -3.4886 1.5576
H 2.1305 6.8060 -2.5432

CO/C(CC(C)C)=N\CC(F)(F)F, C8H14F3NO:

Harmonic vibrations (cm^-1): 20, 42, 48, 76, 115, 123, 141, 201, 211, 227, 248, 275, 284, 336, 362, 366, 405, 435, 487, 540, 569, 613, 664, 730, 821, 847, 873, 915, 936, 956, 969, 981, 1067, 1124, 1139, 1151, 1164, 1180, 1191, 1202, 1204, 1251, 1284, 1307, 1322, 1336, 1378, 1383, 1410, 1428, 1440, 1467, 1486, 1488, 1493, 1501, 1510, 1513, 1514, 1518, 1739, 3021, 3028, 3035, 3046, 3046, 3062, 3097, 3101, 3107, 3113, 3118, 3124, 3127, 3161
Zero-point energy: 581.3 kJ/mol
Entropy at 298.15 K (vibrations below 60 cm^-1 counted as 60): 506.1 J/(mol K)
Rotational constants (GHz): 1.306, 0.374, 0.321

27
C8H14F3NO
H -0.7071 -0.3700 -1.9173
C 2.2373 0.4785 1.5036
C 0.1210 2.3710 -1.3120
C -1.3015 -0.7284 -1.0713
C -2.7536 -0.8404 -1.5160
H -0.7671 -2.7799 -1.4897
H -3.1341 0.1132 -1.8833
N 0.8543 0.0993 1.3279
C 2.8424 -0.3444 2.6109
C -1.1918 0.2911 0.0753
H -3.3810 -1.1533 -0.6796
H -0.4352 1.7738 -2.0321
O 0.8719 1.5577 -0.4170
C -0.7563 -2.0864 -0.6493
H 0.2618 -2.0131 -0.2716
C 0.2258 0.6628 0.3816
H 2.8354 0.3097 0.6064
H -0.5618 3.0221 -0.7680
H 0.8520 2.9769 -1.8365
H -1.6084 -0.1451 0.9817
F 2.8175 -1.6515 2.3389
H 2.3434 1.5288 1.7805
H -2.8629 -1.5788 -2.3096
H -1.7774 1.1793 -0.1650
H -1.3729 -2.5085 0.1462
F 4.1282 0.0001 2.7883
F 2.2199 -0.1645 3.7768

CC(=O)[C@@H]1CC[C@@H](Cl)[C@@H](SCc2n[nH]c(F)n2)C1, C11H15ClFN3OS:

Harmonic vibrations (cm^-1): 11, 24, 40, 54, 71, 92, 112, 121, 138, 159, 183, 225, 265, 292, 308, 318, 346, 363, 388, 413, 486, 489, 495, 508, 552, 605, 632, 665, 709, 711, 721, 755, 788, 809, 811, 853, 892, 906, 923, 946, 979, 1000, 1008, 1038, 1062, 1075, 1089, 1094, 1129, 1155, 1173, 1177, 1201, 1210, 1245, 1254, 1267, 1291, 1315, 1324, 1345, 1357, 1372, 1377, 1394, 1400, 1413, 1421, 1462, 1473, 1483, 1484, 1486, 1499, 1505, 1566, 1635, 1763, 3034, 3036, 3043, 3045, 3053, 3078, 3087, 3093, 3099, 3101, 3115, 3121, 3139, 3163, 3683
Zero-point energy: 685.4 kJ/mol
Entropy at 298.15 K (vibrations below 60 cm^-1 counted as 60): 571.2 J/(mol K)
Rotational constants (GHz): 0.447, 0.261, 0.196

33
C11H15ClFN3OS
H 0.1952 -0.3834 0.5446
Cl 2.7068 1.4808 -1.4023
F -0.7041 -4.3970 2.7151
H -1.2860 2.0468 -2.4091
H 1.8095 -0.6650 -1.2237
H 0.2701 2.7006 -1.9341
N 1.0466 -2.8806 0.1830
H 0.5506 0.4911 -3.0074
H -0.5908 -4.1488 0.0594
C 0.2235 1.7440 0.7106
C 0.2109 0.5589 -1.9747
C 0.9207 0.4191 0.4118
C -2.1498 1.1974 -0.0428
H 3.4887 -1.7405 2.0227
H 3.2400 -1.5188 0.2845
H -1.2261 3.0930 -0.1179
S 2.2158 0.1934 1.6530
C 1.6365 -2.4658 1.2907
H -3.7386 2.5729 0.2556
C 0.1319 -3.6899 2.0005
N 0.0600 -3.6860 0.6666
H -3.3781 2.2931 -1.4383
O -2.0992 0.0865 0.4438
C -0.4488 1.9082 -1.7233
N 1.0950 -2.9503 2.4540
H -0.5042 -0.2513 -1.8069
C -0.9159 2.0549 -0.2636
C 2.7554 -1.4934 1.2583
C 1.3843 0.3168 -1.0356
H -0.1571 1.7138 1.7318
H 0.9562 2.5522 0.6545
H -4.2359 1.0428 -0.4924
C -3.4632 1.8045 -0.4685

CC(=O)[C@@H]1CC[C@H](Cl)[C@@H](SCc2n[nH]c(F)n2)C1, C11H15ClFN3OS:

Harmonic vibrations (cm^-1): 15, 28, 36, 68, 75, 92, 97, 108, 157, 173, 177, 242, 268, 295, 305, 319, 342, 366, 370, 419, 434, 457, 470, 493, 514, 596, 635, 678, 707, 718, 748, 752, 784, 812, 815, 863, 894, 911, 938, 959, 971, 1007, 1010, 1025, 1071, 1094, 1100, 1110, 1131, 1137, 1176, 1184, 1200, 1216, 1234, 1241, 1270, 1293, 1319, 1323, 1333, 1365, 1373, 1382, 1390, 1393, 1413, 1414, 1464, 1473, 1483, 1487, 1495, 1501, 1506, 1568, 1633, 1762, 3023, 3033, 3040, 3045, 3046, 3062, 3074, 3086, 3092, 3105, 3111, 3118, 3132, 3163, 3684
Zero-point energy: 684.8 kJ/mol
Entropy at 298.15 K (vibrations below 60 cm^-1 counted as 60): 570.7 J/(mol K)
Rotational constants (GHz): 0.406, 0.300, 0.228

33
C11H15ClFN3OS
C -0.6739 -0.2877 -1.1501
H 2.5656 -0.9069 -0.0245
H 0.6318 2.1245 -1.2957
C 2.8406 1.1535 1.5971
H -3.3886 -2.6506 -0.2064
H 3.3011 0.3158 2.1235
H 0.0700 -0.2103 -3.1693
H 0.7776 -1.8563 -1.2867
C 1.7358 -0.2350 -0.2645
F -3.5832 1.4807 2.7593
C -3.0351 0.4135 2.2375
C -2.4986 -1.2088 1.0805
H 2.6147 1.9430 2.3069
H 2.4737 -0.1183 -2.2726
C 0.4982 -1.0821 -0.5667
S -2.0483 -1.3738 -1.6332
H 0.1727 -1.5795 0.3456
H 2.9787 1.2384 -1.2864
H 3.5608 1.5044 0.8599
H 1.2571 1.9441 -2.9289
N -2.0120 -0.1971 2.8404
C 0.9631 1.3931 -2.0365
C 1.5687 0.6710 0.9444
N -3.3994 -0.1765 1.1417
C -2.4236 -2.1729 -0.0454
H -1.0449 0.4256 -0.4143
C -0.2083 0.4859 -2.3764
C 2.1366 0.5803 -1.5030
H -1.6895 -2.9375 0.1973
O 0.4819 0.9814 1.3866
N -1.6356 -1.2593 2.0784
H -1.4587 0.1108 3.6184
Cl -1.5290 1.4866 -3.0568

CC(=O)[C@@H]1CC[C@H](Cl)[C@H](SCc2n[nH]c(F)n2)C1, C11H15ClFN3OS:

Harmonic vibrations (cm^-1): 21, 34, 44, 50, 66, 91, 111, 148, 160, 168, 194, 203, 246, 276, 295, 337, 350, 374, 384, 415, 487, 501, 505, 511, 562, 570, 591, 628, 712, 723, 728, 764, 790, 803, 812, 869, 891, 901, 920, 954, 968, 1005, 1026, 1032, 1074, 1095, 1096, 1101, 1126, 1138, 1173, 1188, 1210, 1242, 1262, 1266, 1273, 1297, 1313, 1315, 1330, 1353, 1362, 1383, 1392, 1394, 1403, 1406, 1461, 1473, 1483, 1484, 1491, 1504, 1509, 1574, 1632, 1764, 3033, 3039, 3041, 3045, 3048, 3050, 3072, 3091, 3095, 3100, 3115, 3129, 3137, 3163, 3679
Zero-point energy: 685.6 kJ/mol
Entropy at 298.15 K (vibrations below 60 cm^-1 counted as 60): 571.1 J/(mol K)
Rotational constants (GHz): 0.550, 0.186, 0.170

33
C11H15ClFN3OS
C 0.8980 0.4272 -1.1738
H 0.9041 -3.0203 -1.4573
H 0.3937 0.6710 -2.1110
H 2.3175 0.6121 -3.6372
H 2.9384 -0.8397 -4.4465
H 0.3702 0.2527 0.9038
N -1.4894 2.6616 3.5755
H -0.0542 -1.8852 -2.4022
C -0.8908 0.6537 4.2173
C -2.0473 2.1133 1.2483
C 0.4462 -2.0310 -1.4422
H 1.2130 -0.6998 -4.0072
Cl -2.2470 -0.2394 -1.6343
H -2.8106 1.4201 0.8978
S -0.7022 2.2027 0.0389
C 1.5306 -0.9630 -1.2555
H 1.6655 1.1856 -1.0059
F -0.4603 -0.2741 5.0322
C 2.2352 -0.4736 -3.7053
O 3.6010 -1.6751 -2.1763
H -2.4730 3.1143 1.2643
C -1.5954 1.7627 2.6165
C 2.5592 -1.0841 -2.3645
H -0.8352 2.3293 5.5144
H -0.1071 -2.1742 0.6348
H 2.0675 -1.1745 -0.3275
H -1.3720 -2.6911 -0.4742
C -1.2101 -0.5705 -0.2022
H -1.8808 -0.5481 0.6514
C -0.5848 -1.9534 -0.3241
N -1.0236 1.9188 4.6184
N -1.2321 0.4851 2.9762
C -0.1241 0.4871 -0.0424